# Calculated bond dissociation enthalpy by substituent (gas phase, 298.15 K, ±0.02 eV)

substituent: molecule, product, bond dissociation enthalpy (eV)
hydroxymethyl: CC(CCO)CC(=O)O, C[C](CCO)CC(=O)O + [H], 4.096
tert-butyl: CC(CC(=O)O)CC(C)(C)C, C[C](CC(=O)O)CC(C)(C)C + [H], 4.129
chloro: CC(CCl)CC(=O)O, C[C](CCl)CC(=O)O + [H], 4.199
phenyl: CC(CC(=O)O)Cc1ccccc1, C[C](CC(=O)O)Cc1ccccc1 + [H], 4.203
H: CC(C)CC(=O)O, C[C](C)CC(=O)O + [H], 4.209
trifluoromethyl: CC(CC(=O)O)CC(F)(F)F, C[C](CC(=O)O)CC(F)(F)F + [H], 4.216
formyl: CC(CC=O)CC(=O)O, C[C](CC=O)CC(=O)O + [H], 4.220
methyl: CCC(C)CC(=O)O, CC[C](C)CC(=O)O + [H], 4.229

phenyl: N#CCC(N)Cc1ccccc1, N#CCC(N)[CH]c1ccccc1 + [H], 3.907
formyl: N#CCC(N)CC=O, N#CCC(N)[CH]C=O + [H], 4.002
dimethylamino: CN(C)CC(N)CC#N, CN(C)[CH]C(N)CC#N + [H], 4.030
mercapto: N#CCC(N)CS, N#CCC(N)[CH]S + [H], 4.032
acetyl: CC(=O)CC(N)CC#N, CC(=O)[CH]C(N)CC#N + [H], 4.087
carbamoyl: N#CCC(N)CC(N)=O, N#CCC(N)[CH]C(N)=O + [H], 4.173
cyclopropyl: N#CCC(N)CC1CC1, N#CCC(N)[CH]C1CC1 + [H], 4.224
ethyl: CCCC(N)CC#N, CC[CH]C(N)CC#N + [H], 4.322

amino: Cc1ccc2cc(N)oc2c1, Cc1c[c]c2cc(N)oc2c1 + [H], 4.907
hydroxymethyl: Cc1ccc2cc(CO)oc2c1, Cc1c[c]c2cc(CO)oc2c1 + [H], 4.913
acetyl: CC(=O)c1cc2ccc(C)cc2o1, CC(=O)c1cc2[c]cc(C)cc2o1 + [H], 4.922
chloro: Cc1ccc2cc(Cl)oc2c1, Cc1c[c]c2cc(Cl)oc2c1 + [H], 4.922
fluoro: Cc1ccc2cc(F)oc2c1, Cc1c[c]c2cc(F)oc2c1 + [H], 4.922
trifluoromethyl: Cc1ccc2cc(C(F)(F)F)oc2c1, Cc1c[c]c2cc(C(F)(F)F)oc2c1 + [H], 4.925
formyl: Cc1ccc2cc(C=O)oc2c1, Cc1c[c]c2cc(C=O)oc2c1 + [H], 4.929
methylsulfonyl: Cc1ccc2cc(S(C)(=O)=O)oc2c1, Cc1c[c]c2cc(S(C)(=O)=O)oc2c1 + [H], 4.934